# Tautomers, computed (gas phase, 298.15 K, ±0.5 kcal/mol)

tautomer A             tautomer B          ΔH (A to B) (kcal/mol)  ΔG (A to B) (kcal/mol)  B at equilibrium (%)
C#CC1=NC(=C(C)C)NC=C1  C#Cc1ccnc(C(C)C)n1  -22.1                   -21.0                   >99
C#CC1=CC=NC(=C(C)C)N1  C#Cc1ccnc(C(C)C)n1  -21.8                   -20.7                   >99